Computed bond dissociation enthalpy by substituent (gas phase, 298.15 K, ±0.02 eV)

substituent	molecule	product	bond dissociation enthalpy (eV)
hydroperoxy	CSc1ccc(OO)cc1	CSc1c[c]c(OO)cc1 + [H]	4.953
4-aminophenyl	CSc1ccc(-c2ccc(N)cc2)cc1	CSc1c[c]c(-c2ccc(N)cc2)cc1 + [H]	4.871
bromo	CSc1ccc(Br)cc1	CSc1c[c]c(Br)cc1 + [H]	4.893
isopropyl	CSc1ccc(C(C)C)cc1	CSc1c[c]c(C(C)C)cc1 + [H]	4.838
ethyl	CCc1ccc(SC)cc1	CCc1[c]cc(SC)cc1 + [H]	4.870